CO inside fullerenes (errors not measured), computed

- C60: energy of entering the empty cage -8.9 kcal/mol
- C70: energy of entering the empty cage -12.9 kcal/mol
- C80 (isomer 2): energy of entering the empty cage -11.5 kcal/mol
- C80 (isomer 4): energy of entering the empty cage -11.2 kcal/mol

HF inside fullerenes (errors not measured)

| cage | energy of entering the empty cage (kcal/mol) |
| --- | --- |
| C60 | -8.9 |
| C70 | -8.5 |
| C80 (isomer 2) | -8.2 |
| C80 (isomer 4) | -8.1 |

He inside fullerenes (errors not measured)

- C50: energy of entering the empty cage -7 kJ/mol
- C60: energy of entering the empty cage -9 kJ/mol
- C70: energy of entering the empty cage -7 kJ/mol
- C80 (isomer 2): energy of entering the empty cage -6 kJ/mol
- C80 (isomer 4): energy of entering the empty cage -6 kJ/mol

N2 inside fullerenes (errors not measured)

C60: energy of entering the empty cage -9.1 kcal/mol. C70: energy of entering the empty cage -12.1 kcal/mol. C80 (isomer 2): energy of entering the empty cage -10.7 kcal/mol. C80 (isomer 4): energy of entering the empty cage -10.5 kcal/mol.

NH3 inside fullerenes (errors not measured)

- C60: energy of entering the empty cage -0.55 eV
- C70: energy of entering the empty cage -0.59 eV
- C80 (isomer 2): energy of entering the empty cage -0.54 eV
- C80 (isomer 4): energy of entering the empty cage -0.52 eV

SO2 inside fullerenes (errors not measured)

cage,energy of entering the empty cage (kcal/mol)
C60,17.7
C70,-17.9
C80 (isomer 2),-21.7
C80 (isomer 4),-21.5